**Calculated enthalpies of isomers (gas phase, 298.15 K, machine-learned potential, ±0.009 eV)**

**C8H19NOSSi**

isomer: enthalpy above the lowest of these (eV)
CO/C(C[Si](C)(C)C)=N/CSC: 0.000
CO/C(C[Si](C)(C)C)=N\CSC: 0.246

**C9H14N2**

N#CC[C@@H]1CCC=C[C@H]1CN: 0.000
N#CC[C@@H]1CCC=C[C@@H]1CN: 0.033

**C8H15BrOSi**

C[Si](C)(C)[C@@H]1CC[C@H](Br)C1=O: 0.000
C[Si](C)(C)[C@@H]1CC[C@@H](Br)C1=O: 0.022